**Conformers, calculated (isolated molecules, atoms numbered as in the SMILES, hydrogens last, ±0.4 kJ/mol)**

**COC(=O)c1nnnc([C@H](NN)Oc2c[nH]nn2)c1NC1CC1**

| conformer | shape | ΔE (kJ/mol) |
| --- | --- | --- |
| 1 | C1-O2-C3-O4 0°; O2-C3-C5-N6 2°; N8-C9-C10-N11 10°; C9-C10-N11-N12 73°; C10-N11-N12-H29 -90°; hydrogen bond N20-H···O4 1.84 Å | 0.00 |
| 2 | C1-O2-C3-O4 -2°; O2-C3-C5-N6 -49°; N8-C9-C10-N11 -107°; C9-C10-N11-N12 174°; C10-N11-N12-H29 86° | 8.33 |
| 3 | C1-O2-C3-O4 -1°; O2-C3-C5-N6 120°; N8-C9-C10-N11 -96°; C9-C10-N11-N12 -66°; C10-N11-N12-H29 81° | 20.89 |
| 4 | C1-O2-C3-O4 -3°; O2-C3-C5-N6 -56°; N8-C9-C10-N11 -6°; C9-C10-N11-N12 -67°; C10-N11-N12-H29 -111° | 27.34 |
| 5 | C1-O2-C3-O4 -1°; O2-C3-C5-N6 117°; N8-C9-C10-N11 -97°; C9-C10-N11-N12 108°; C10-N11-N12-H29 159° | 31.31 |

**COC(=O)c1nnnc(OC)c1NC(=O)Nc1nscc1Br**

| conformer | shape | ΔE (kJ/mol) |
| --- | --- | --- |
| 1 | C1-O2-C3-O4 4°; O2-C3-C5-N6 -53°; N8-C9-O10-C11 0°; C9-C12-N13-C14 145°; C12-N13-C14-O15 2°; hydrogen bond N13-H···N18 1.92 Å | 0.00 |
| 2 | C1-O2-C3-O4 4°; O2-C3-C5-N6 -51°; N8-C9-O10-C11 -1°; C9-C12-N13-C14 146°; C12-N13-C14-O15 0°; hydrogen bond N13-H···N18 1.92 Å | 0.01 |
| 3 | C1-O2-C3-O4 -1°; O2-C3-C5-N6 -23°; N8-C9-O10-C11 5°; C9-C12-N13-C14 52°; C12-N13-C14-O15 2°; hydrogen bond N13-H···O4 2.11 Å; hydrogen bond N13-H···N18 1.98 Å | 6.20 |
| 4 | C1-O2-C3-O4 2°; O2-C3-C5-N6 -139°; N8-C9-O10-C11 -5°; C9-C12-N13-C14 -55°; C12-N13-C14-O15 0°; hydrogen bond N13-H···N18 1.95 Å | 14.48 |

**COC(=O)c1nnnc([N+](=O)[O-])c1C(=O)CO**

| conformer | shape | ΔE (kJ/mol) |
| --- | --- | --- |
| 1 | C1-O2-C3-O4 -1°; O2-C3-C5-N6 -33°; N8-C9-N10-O11 -160°; C9-C13-C14-O15 85°; C13-C14-C16-O17 -13°; hydrogen bond O17-H···O4 2.14 Å | 0.00 |
| 2 | C1-O2-C3-O4 0°; O2-C3-C5-N6 -36°; N8-C9-N10-O11 -28°; C9-C13-C14-O15 112°; C13-C14-C16-O17 6° | 4.91 |
| 3 | C1-O2-C3-O4 0°; O2-C3-C5-N6 -8°; N8-C9-N10-O11 -36°; C9-C13-C14-O15 -73°; C13-C14-C16-O17 6° | 5.73 |
| 4 | C1-O2-C3-O4 1°; O2-C3-C5-N6 3°; N8-C9-N10-O11 40°; C9-C13-C14-O15 73°; C13-C14-C16-O17 -178°; hydrogen bond O17-H···O15 2.09 Å | 7.58 |

**COC(=O)c1nnnc2c(/C=N/c3ccccc3)nnnc12**

| conformer | shape | ΔE (kJ/mol) |
| --- | --- | --- |
| 1 | C1-O2-C3-O4 -1°; O2-C3-C5-N6 99°; C9-C10-C11-N12 -26°; C11-N12-C13-C14 144° | 0.00 |
| 2 | C1-O2-C3-O4 1°; O2-C3-C5-N6 -95°; C9-C10-C11-N12 171°; C11-N12-C13-C14 -147° | 0.28 |
| 3 | C1-O2-C3-O4 -1°; O2-C3-C5-N6 99°; C9-C10-C11-N12 176°; C11-N12-C13-C14 -36° | 0.44 |
| 4 | C1-O2-C3-O4 2°; O2-C3-C5-N6 -105°; C9-C10-C11-N12 177°; C11-N12-C13-C14 145° | 0.50 |

**COC(=O)c1nnnc2cc(SC)c(C(F)(F)F)cc12**

| conformer | shape | ΔE (kJ/mol) |
| --- | --- | --- |
| 1 | C1-O2-C3-O4 -2°; O2-C3-C5-N6 -29°; C10-C11-S12-C13 0°; C11-C14-C15-F16 180° | 0.00 |
| 2 | C1-O2-C3-O4 -2°; O2-C3-C5-N6 -34°; C10-C11-S12-C13 -86°; C11-C14-C15-F16 -60° | 11.97 |
| 3 | C1-O2-C3-O4 2°; O2-C3-C5-N6 32°; C10-C11-S12-C13 -85°; C11-C14-C15-F16 -59° | 12.18 |
| 4 | C1-O2-C3-O4 -1°; O2-C3-C5-N6 -128°; C10-C11-S12-C13 -84°; C11-C14-C15-F16 -60° | 19.77 |

**COC(=O)c1nnnc2nc(C(C)(C)C)sc12**

| conformer | shape | ΔE (kJ/mol) |
| --- | --- | --- |
| 1 | C1-O2-C3-O4 0°; O2-C3-C5-N6 0°; N10-C11-C12-C13 -9° | 0.00 |
| 2 | C1-O2-C3-O4 0°; O2-C3-C5-N6 0°; N10-C11-C12-C13 0° | 0.06 |
| 3 | C1-O2-C3-O4 0°; O2-C3-C5-N6 175°; N10-C11-C12-C13 48° | 9.42 |
| 4 | C1-O2-C3-O4 0°; O2-C3-C5-N6 179°; N10-C11-C12-C13 0° | 10.16 |
| 5 | C1-O2-C3-O4 167°; O2-C3-C5-N6 -18°; N10-C11-C12-C13 -4° | 29.87 |